Enthalpies of isomers, computed (isolated molecules, 298.15 K)

C8H16N2OS (±0.2 kcal/mol):

| isomer | enthalpy above the lowest of these (kcal/mol) |
| --- | --- |
| N[C@H]1CCC[C@H]2SCC[C@]12NO | 0.7 |
| N[C@H]1CCC[C@@H]2SCC[C@]12NO | 0.6 |
| N[C@H]1CCC[C@@H]2SCC[C@@]12NO | 3.5 |
| N[C@H]1CCC[C@H]2SCC[C@@]12NO | 0.0 |

C12H22N2OS (±0.3 kcal/mol):

| isomer | enthalpy above the lowest of these (kcal/mol) |
| --- | --- |
| CN[C@H]1CN[C@@]2([C@H](O)C3CCC3)SCC[C@H]12 | 14.8 |
| CN[C@H]1CN[C@]2([C@H](O)C3CCC3)SCC[C@H]12 | 0.0 |
| CN[C@H]1CN[C@]2([C@@H](O)C3CCC3)SCC[C@@H]12 | 15.2 |
| CN[C@H]1CN[C@]2([C@H](O)C3CCC3)SCC[C@@H]12 | 12.9 |

C2H4FP (±0.14 kcal/mol):

| isomer | enthalpy above the lowest of these (kcal/mol) |
| --- | --- |
| F/C=C/P | 0.5 |
| F/C=C\P | 0.0 |

C6H6N2O2S (±0.5 kcal/mol):

| isomer | enthalpy above the lowest of these (kcal/mol) |
| --- | --- |
| N#CC[C@H]1C(=O)NC(=O)[C@@H]1S | 0.0 |
| CS[C@H]1C(=O)NC(=O)[C@@H]1C#N | 6.8 |
| COC(=O)c1nccc(S)n1 | 19.3 |
| O=CNC(=S)Nc1ccco1 | 21.8 |
| O=[N+]([O-])/C=N/Cc1cccs1 | 102.0 |

C5H7N3O3S2 (±0.6 kcal/mol):

| isomer | enthalpy above the lowest of these (kcal/mol) |
| --- | --- |
| CC(=O)NCS(=O)(=O)c1csnn1 | 0.0 |
| CO[C@H](SCO)C(=O)c1nnns1 | 32.2 |

C5H6F4O2 (±0.5 kcal/mol):

| isomer | enthalpy above the lowest of these (kcal/mol) |
| --- | --- |
| FCCO/C=C\OC(F)(F)F | 37.3 |
| O=C(CCF)COC(F)(F)F | 12.8 |
| O=CC[C@H](F)COC(F)(F)F | 13.0 |
| CC(=O)[C@H](F)COC(F)(F)F | 8.9 |
| CC(=O)OC[C@H](F)C(F)(F)F | 0.0 |
| O=C(CCF)[C@H](O)C(F)(F)F | 11.6 |